Vibrations of C/N=C(\CSC)SC, C5H11NS2 (computed, isolated molecules, harmonic)

Frequencies (harmonic, cm-1): 39, 70, 97, 109, 152, 171, 187, 200, 244, 271, 340, 365, 462, 552, 720, 733, 765, 776, 860, 972, 981, 982, 983, 1034, 1096, 1126, 1156, 1215, 1281, 1354, 1362, 1437, 1460, 1464, 1474, 1477, 1485, 1486, 1516, 1681, 3023, 3046, 3055, 3060, 3095, 3112, 3122, 3137, 3148, 3160, 3162
Zero-point energy: 408 kJ/mol
Entropy at 298.15 K (vibrations below 60 cm^-1 counted as 60): 437.6 J/(mol K)
Rotational constants (GHz): 1.939, 1.004, 0.770